## Calculated tautomers (gas phase, 298.15 K, ±0.3 kcal/mol)

tautomer A	tautomer B	ΔH (A to B) (kcal/mol)	ΔG (A to B) (kcal/mol)
Cc1csc(C(C)C)n1	CC1=CSC(=C(C)C)N1	21.0	19.9
CC(=O)CC=CN(C)C	CC(O)=CC=CN(C)C	5.9	6.3
CC(=O)CC=CN(C)C	C=C(O)CC=CN(C)C	11.0	11.8
C=CNC(C=C)CCO	C=CC(CCO)N=CC	-6.8	-7.4
N#CC(S)CC=O	N#CC(S)C=CO	8.5	8.4
O=C1CNC(=O)N1	O=C1N=C(O)CN1	15.5	15.8
O=C1CNC(=O)N1	OC1=NC(O)=NC1	26.5	27.2
O=C1CNC(=O)N1	O=C1CNC(O)=N1	17.8	18.2
O=C1CNC(=O)N1	O=C1CN=C(O)N1	15.2	15.5
CC(=O)n1ccnn1	C=C(O)n1ccnn1	17.7	18.2
CN(C)C1C=C1N	CN(C)C1CC1=N	-10.7	-10.4
CN(C)C1C=C1N	CN(C)C1=C(N)C1	1.9	1.1
C#CCNC(=O)CC=C	C#CCNC(O)=CC=C	19.7	20.1
C#CCNC(=O)CC=C	C#CCN=C(O)CC=C	14.8	15.5